# Bond strengths (computed, isolated molecules, 298.15 K, machine-learned potential, ±0.02 eV)

## O=[N+]([O-])CC=S

bond: radicals formed | bond dissociation enthalpy (eV)
C-N: O=[N+][O-] + [CH2]C=S | 1.633
C-H: O=[N+]([O-])[CH]C=S + hydrogen atom, [H] | 3.502
C-C: [CH2][N+](=O)[O-] + [CH]=S | 3.534
C-H: O=[N+]([O-])C[C]=S + hydrogen atom, [H] | 4.017

## CCc1ccc(N(C)C)o1

C-N: CCc1ccc([N]C)o1 + methyl radical, [CH3] | 2.597
C-C: methyl radical, [CH3] + [CH2]c1ccc(N(C)C)o1 | 3.134
C-H: C[CH]c1ccc(N(C)C)o1 + hydrogen atom, [H] | 3.595
C-H: [CH2]N(C)c1ccc(CC)o1 + hydrogen atom, [H] | 3.984
C-H: [CH2]Cc1ccc(N(C)C)o1 + hydrogen atom, [H] | 4.425
C-N: CCc1cc[c]o1 + C[N]C | 4.502
C-C: ethyl radical, [CH2]C + CN(C)c1cc[c]o1 | 4.846
C-H: CCc1[c]cc(N(C)C)o1 + hydrogen atom, [H] | 5.171
C-H: CCc1c[c]c(N(C)C)o1 + hydrogen atom, [H] | 5.208